# Bonds broken and formed, computed (gas phase, 298.15 K, bond dissociation enthalpies in kcal/mol, ±0.6 kcal/mol)

CC(=O)Oc1ccc2ccc(C)cc2n1 + hydrogen fluoride (F) -> CC(=O)F + Cc1ccc2ccc(O)nc2c1; broken C-O in CC(=O)Oc1ccc2ccc(C)cc2n1 79.9, F-H in hydrogen fluoride (F) 136.3; formed C-F in CC(=O)F 121.7, O-H in Cc1ccc2ccc(O)nc2c1 97.0; ΔH 216.2 - 218.7 = -2.5 kcal/mol